Heats of reaction (computed, gas phase, 298.15 K, ±2 kJ/mol):

| reaction | ΔH (kJ/mol) |
| --- | --- |
| CC(=N)OCCN + hydrogen, [H][H] -> CC(N)OCCN | -56.4 |
| CC(=N)OCCN + chlorine, ClCl -> CC(=N)OC(Cl)CN + hydrogen chloride, Cl | -130.9 |
| CC(=N)OCCN + chlorine, ClCl -> CC(=N)OCC(N)Cl + hydrogen chloride, Cl | -147.9 |
| CC(=N)OCCN + methane, C -> ethylamine, CCN + COC(C)=N | 21.0 |
| CC(=N)OCCO -> C=COC(C)=N + water, O | 42.7 |
| CC(=N)OCCO + chlorine, ClCl -> N=C(CCl)OCCO + hydrogen chloride, Cl | -107.4 |
| CC(=N)OCCO + chlorine, ClCl -> CC(=N)OCC(O)Cl + hydrogen chloride, Cl | -142.3 |
| CC(=N)OCCO + hydrogen, [H][H] -> CC(N)OCCO | -52.8 |
| CC(=N)OCF + chlorine, ClCl -> N=C(CCl)OCF + hydrogen chloride, Cl | -109.9 |
| CC(=N)OCF + chlorine, ClCl -> CC(=N)OC(F)Cl + hydrogen chloride, Cl | -126.8 |
| CC(=N)OCF + methane, C -> ethane, CC + N=COCF | 37.8 |
| CC(=N)OCF + hydrogen, [H][H] -> CC(N)OCF | -70.5 |
| CC(=N)OCN + chlorine, ClCl -> CC(=N)OC(N)Cl + hydrogen chloride, Cl | -123.5 |
| CC(=N)OCN + hydrogen, [H][H] -> CC(N)OCN | -43.9 |
| CC(=N)OCN + chlorine, ClCl -> N=C(CCl)OCN + hydrogen chloride, Cl | -109.5 |
| CC(=N)OCN + methane, C -> ethane, CC + N=COCN | 42.0 |
| CC(=N)OCN(C)C + chlorine, ClCl -> CC(=N)OCN(C)CCl + hydrogen chloride, Cl | -130.9 |
| CC(=N)OCN(C)C + methane, C -> ethane, CC + CN(C)COC=N | 35.8 |
| CC(=N)OCN(C)C + chlorine, ClCl -> CC(=N)OC(Cl)N(C)C + hydrogen chloride, Cl | -136.9 |
| CC(=N)OCN(C)C + hydrogen, [H][H] -> CC(N)OCN(C)C | -55.2 |
| CC(=N)OCO + chlorine, ClCl -> CC(=N)OC(O)Cl + hydrogen chloride, Cl | -128.9 |
| CC(=N)OCO + methane, C -> ethane, CC + N=COCO | 38.3 |
| CC(=N)OCO -> CC(=N)OC=O + hydrogen, [H][H] | 61.9 |
| CC(=N)OCO + hydrogen, [H][H] -> CC(N)OCO | -48.1 |
| CC(=N)OCOC(C)=O + chlorine, ClCl -> CC(=O)OCOC(=N)CCl + hydrogen chloride, Cl | -108.1 |
| CC(=N)OCOC(C)=O + water, O -> CC(=N)OCO + acetic acid, CC(=O)O | -12.4 |
| CC(=N)OCOC(C)=O + hydrogen, [H][H] -> CC(=O)OCOC(C)N | -60.6 |
| CC(=N)OCOC(C)=O + chlorine, ClCl -> CC(=N)OC(Cl)OC(C)=O + hydrogen chloride, Cl | -120.7 |
| CC(=N)OCS(C)=O + hydrogen, [H][H] -> CC(N)OCS(C)=O | -59.8 |
| CC(=N)OCS(C)=O + methane, C -> ethane, CC + CS(=O)COC=N | 38.9 |
| CC(=N)OCS(C)=O + chlorine, ClCl -> CC(=N)OC(Cl)S(C)=O + hydrogen chloride, Cl | -121.0 |
| CC(=N)OCS(C)=O + chlorine, ClCl -> CC(=N)OCS(=O)CCl + hydrogen chloride, Cl | -104.1 |